Enthalpies of isomers, computed (gas phase, 298.15 K)

C6H14N2O3S (±0.5 kcal/mol)

isomer: relative enthalpy (kcal/mol)
CN(C)CN(C=O)CS(C)(=O)=O: 22.1
CN(C)CNC(=O)CS(C)(=O)=O: 13.9
CC(=O)NC[C@@H](CN)S(C)(=O)=O: 0.8
CC(=O)NC[C@@H](N)CS(C)(=O)=O: 0.0

C7H12N2O2 (±0.2 kcal/mol)

C=CCC/C(=N\O)NC(C)=O: 3.8
C=CCC/C(=N/O)NC(C)=O: 0.0

C16H31NO2 (±0.3 kcal/mol)

C[C@@H]1CC[C@H](C[C@@H](CCO)[C@@H]2CCCCCN2)OC1: 4.2
C[C@@H]1CC[C@@H](C[C@@H](CCO)[C@@H]2CCCCCN2)OC1: 1.8
C[C@@H]1CC[C@@H](C[C@@H](CCO)[C@H]2CCCCCN2)OC1: 1.4
C[C@@H]1CC[C@@H](C[C@H](CCO)[C@H]2CCCCCN2)OC1: 0.0

C13H17FN2O2S (±0.3 kcal/mol)

CSC[C@@](C(=O)O)(c1cccnn1)[C@@H]1CC[C@@H](F)C1: 1.7
CSC[C@@](C(=O)O)(c1cccnn1)[C@@H]1CC[C@H](F)C1: 0.4
CSC[C@@](C(=O)O)(c1cccnn1)[C@H]1CC[C@@H](F)C1: 0.2
CSC[C@@](C(=O)O)(c1cccnn1)[C@H]1CC[C@H](F)C1: 0.0